Calculated bond lengths and angles (isolated molecules, atoms numbered as in the SMILES, hydrogens last):

C=Cc1cccc(C)c1CCC[C@H]1CCC[C@H]2CCC[C@H]12:

bond: length (Å)
C1=C2: 1.336
C2-C3: 1.474
C3:C4: 1.398
C4:C5: 1.384
C5:C6: 1.390
C6:C7: 1.393
C7-C8: 1.505
C7:C9: 1.405
C9-C10: 1.507
C10-C11: 1.532
C11-C12: 1.527
C12-C13: 1.528
C13-C14: 1.532
C14-C15: 1.528
C15-C16: 1.528
C16-C17: 1.516
C17-C18: 1.523
C18-C19: 1.546
C19-C20: 1.551
C20-C21: 1.529
C9:C3: 1.406
C21-C13: 1.522
C21-C17: 1.527

angle: value (degrees)
C1-C2-C3: 124.8
C2-C3-C4: 119.5
C2-C3-C9: 120.8
C4-C3-C9: 119.7
C3-C4-C5: 120.7
C4-C5-C6: 119.6
C5-C6-C7: 121.0
C6-C7-C8: 119.3
C6-C7-C9: 119.6
C8-C7-C9: 121.1
C7-C9-C10: 119.9
C7-C9-C3: 119.5
C10-C9-C3: 120.6
C9-C10-C11: 112.3

C=Cc1cccc(C)c1CCC[C@H]1CCC[C@H]2CCC[C@@H]12:

bond: length (Å)
C1=C2: 1.336
C2-C3: 1.474
C3:C4: 1.398
C4:C5: 1.385
C5:C6: 1.389
C6:C7: 1.393
C7-C8: 1.505
C7:C9: 1.405
C9-C10: 1.506
C10-C11: 1.531
C11-C12: 1.527
C12-C13: 1.528
C13-C14: 1.528
C14-C15: 1.525
C15-C16: 1.523
C16-C17: 1.527
C17-C18: 1.527
C18-C19: 1.542
C19-C20: 1.548
C20-C21: 1.540
C9:C3: 1.407
C21-C13: 1.531
C21-C17: 1.535

angle: value (degrees)
C1-C2-C3: 124.5
C2-C3-C4: 119.2
C2-C3-C9: 121.1
C4-C3-C9: 119.7
C3-C4-C5: 120.7
C4-C5-C6: 119.6
C5-C6-C7: 121.0
C6-C7-C8: 119.3
C6-C7-C9: 119.6
C8-C7-C9: 121.1
C7-C9-C10: 120.0
C7-C9-C3: 119.5
C10-C9-C3: 120.4
C9-C10-C11: 111.8